Vibrations, computed (gas phase, harmonic)

**CCNC[C@@]1(SC)CC[C@H]([C@@H](O)c2cncc(C(=O)O)n2)C1, C15H23N3O3S**

Vibrational wavenumbers, cm⁻¹: 29, 43, 48, 54, 70, 86, 88, 98, 130, 137, 145, 168, 173, 182, 213, 232, 243, 250, 256, 272, 281, 311, 319, 351, 357, 391, 399, 432, 449, 465, 487, 521, 565, 607, 626, 647, 677, 680, 704, 741, 747, 778, 797, 803, 821, 825, 852, 890, 929, 934, 947, 951, 967, 977, 983, 987, 1019, 1041, 1048, 1058, 1063, 1097, 1099, 1136, 1140, 1150, 1172, 1174, 1178, 1192, 1208, 1211, 1240, 1247, 1257, 1280, 1285, 1298, 1302, 1312, 1318, 1328, 1349, 1358, 1360, 1369, 1384, 1389, 1405, 1428, 1444, 1466, 1476, 1477, 1484, 1487, 1488, 1495, 1505, 1505, 1509, 1518, 1531, 1585, 1631, 1838, 2932, 2940, 3024, 3038, 3038, 3039, 3045, 3049, 3051, 3058, 3063, 3097, 3106, 3113, 3119, 3125, 3131, 3136, 3180, 3216, 3486, 3676, 3800
Zero-point energy: 237.2 kcal/mol
Entropy at 298.15 K (vibrations below 60 cm^-1 counted as 60): 654.4 J/(mol K)
Rotational constants (GHz): 0.382, 0.183, 0.152

**CCNC[C@@]1(SC)CC[C@H]([C@H](O)c2cncc(C(=O)O)n2)C1, C15H23N3O3S**

Vibrational wavenumbers, cm⁻¹: 18, 22, 33, 35, 66, 76, 83, 98, 129, 138, 150, 156, 170, 176, 201, 226, 246, 252, 268, 291, 311, 328, 338, 354, 365, 394, 418, 441, 449, 487, 511, 558, 583, 627, 641, 661, 674, 692, 718, 741, 744, 777, 786, 800, 808, 828, 846, 879, 904, 932, 937, 949, 973, 977, 981, 990, 994, 1023, 1035, 1040, 1064, 1095, 1100, 1131, 1136, 1147, 1166, 1180, 1184, 1204, 1208, 1214, 1228, 1258, 1267, 1284, 1299, 1308, 1310, 1318, 1326, 1332, 1352, 1358, 1366, 1376, 1392, 1397, 1400, 1420, 1437, 1460, 1472, 1476, 1485, 1491, 1492, 1497, 1498, 1501, 1511, 1515, 1519, 1586, 1627, 1838, 2965, 2984, 2998, 3043, 3047, 3049, 3052, 3059, 3072, 3078, 3087, 3096, 3105, 3110, 3118, 3128, 3141, 3147, 3214, 3221, 3536, 3632, 3643
Zero-point energy: 237.4 kcal/mol
Entropy at 298.15 K (vibrations below 60 cm^-1 counted as 60): 655.5 J/(mol K)
Rotational constants (GHz): 0.397, 0.134, 0.117

**C=C(Br)/C=C/CN, C5H8BrN**

Vibrational wavenumbers, cm⁻¹: 66, 131, 150, 202, 212, 270, 346, 459, 500, 549, 643, 683, 812, 863, 894, 933, 977, 994, 1016, 1129, 1173, 1230, 1272, 1327, 1336, 1427, 1430, 1502, 1637, 1659, 1709, 2979, 3048, 3156, 3168, 3176, 3262, 3507, 3597
Zero-point energy: 76.4 kcal/mol
Entropy at 298.15 K (vibrations below 60 cm^-1 counted as 60): 382.2 J/(mol K)
Rotational constants (GHz): 3.752, 0.782, 0.652